Bonds broken and formed (calculated, gas phase, 298.15 K, bond dissociation enthalpies in kJ/mol, from a machine-learned potential, ±3 kJ/mol)

Sc1cccc(NCc2ccccc2)c1 + N -> NS + c1ccc(CNc2ccccc2)cc1; broken S-C in Sc1cccc(NCc2ccccc2)c1 368.4, N-H in N 448.6; formed S-N in NS 278.6, C-H in c1ccc(CNc2ccccc2)cc1 470.0; ΔH 817.0 - 748.6 = 68.4 kJ/mol

c1ccc(CCNc2cccc(C3CC3)c2)cc1 + [H][H] -> Cc1ccccc1 + CNc1cccc(C2CC2)c1; broken C-C in c1ccc(CCNc2cccc(C3CC3)c2)cc1 294.0, H-H in [H][H] 435.4; formed C-H in Cc1ccccc1 374.7, C-H in CNc1cccc(C2CC2)c1 381.7; ΔH 729.4 - 756.4 = -27.0 kJ/mol